Computed bond dissociation enthalpy by substituent (gas phase, 298.15 K, from a machine-learned potential, ±0.5 kcal/mol)

substituent	molecule	product	bond dissociation enthalpy (kcal/mol)
H	CCC(C)N=[N+]=[N-]	[CH2]C + C[CH]N=[N+]=[N-]	80.8
ethyl	CCCCC(C)N=[N+]=[N-]	[CH2]CCC + C[CH]N=[N+]=[N-]	81.1
cyclopropyl	CC(CCC1CC1)N=[N+]=[N-]	C[CH]N=[N+]=[N-] + [CH2]CC1CC1	81.3
amino	CC(CCN)N=[N+]=[N-]	C[CH]N=[N+]=[N-] + [CH2]CN	81.7
dimethylamino	CC(CCN(C)C)N=[N+]=[N-]	C[CH]N=[N+]=[N-] + [CH2]CN(C)C	82.1
carboxy	CC(CCC(=O)O)N=[N+]=[N-]	C[CH]N=[N+]=[N-] + [CH2]CC(=O)O	82.1
methoxy	COCCC(C)N=[N+]=[N-]	[CH2]COC + C[CH]N=[N+]=[N-]	82.2
cyano	CC(CCC#N)N=[N+]=[N-]	C[CH]N=[N+]=[N-] + [CH2]CC#N	82.9